# Calculated enthalpies of homolysis (gas phase, 298.15 K, ±0.019 eV)

## Nc1ccc(C=CC[SiH3])cc1

bond	radicals formed	enthalpy of homolysis (eV)
C-N	[NH2] + [SiH3]CC=Cc1cc[c]cc1	4.524
C-C	Nc1cc[c]cc1 + [CH]=CC[SiH3]	5.107
C-C	[CH]=Cc1ccc(N)cc1 + [CH2][SiH3]	4.291
C-Si	[CH2]C=Cc1ccc(N)cc1 + [SiH3]	2.917
N-H	[NH]c1ccc(C=CC[SiH3])cc1 + [H]	3.823
C-H	Nc1[c]cc(C=CC[SiH3])cc1 + [H]	4.900
C-H	Nc1c[c]c(C=CC[SiH3])cc1 + [H]	4.834
C-H	Nc1ccc([C]=CC[SiH3])cc1 + [H]	4.493
C-H	Nc1ccc(C=[C]C[SiH3])cc1 + [H]	4.634
C-H	Nc1ccc(C=C[CH][SiH3])cc1 + [H]	3.510
Si-H	Nc1ccc(C=CC[SiH2])cc1 + [H]	3.980

## O=C(O)C=CC[SiH3]

bond	radicals formed	enthalpy of homolysis (eV)
C-O	O=[C]C=CC[SiH3] + [OH]	4.704
C-C	O=[C]O + [CH]=CC[SiH3]	4.603
C-C	[CH]=CC(=O)O + [CH2][SiH3]	4.407
C-Si	[CH2]C=CC(=O)O + [SiH3]	3.073
O-H	[O]C(=O)C=CC[SiH3] + [H]	4.750
C-H	O=C(O)[C]=CC[SiH3] + [H]	4.892
C-H	O=C(O)C=[C]C[SiH3] + [H]	4.659
C-H	O=C(O)C=C[CH][SiH3] + [H]	3.713
Si-H	O=C(O)C=CC[SiH2] + [H]	3.995

## O=C(O)CC=CC[SiH3]

bond	radicals formed	enthalpy of homolysis (eV)
C-O	O=[C]CC=CC[SiH3] + [OH]	4.730
C-C	O=[C]O + [CH2]C=CC[SiH3]	3.340
C-C	[CH2]C(=O)O + [CH]=CC[SiH3]	4.211
C-C	[CH]=CCC(=O)O + [CH2][SiH3]	4.312
C-Si	[CH2]C=CCC(=O)O + [SiH3]	3.139
O-H	[O]C(=O)CC=CC[SiH3] + [H]	4.745
C-H	O=C(O)[CH]C=CC[SiH3] + [H]	3.469
C-H	O=C(O)C[C]=CC[SiH3] + [H]	4.783
C-H	O=C(O)CC=[C]C[SiH3] + [H]	4.654
C-H	O=C(O)CC=C[CH][SiH3] + [H]	3.735
Si-H	O=C(O)CC=CC[SiH2] + [H]	3.998

## O=CC=CC[SiH3]

bond	radicals formed	enthalpy of homolysis (eV)
C-C	[CH]=O + [CH]=CC[SiH3]	4.279
C-C	[CH]=CC=O + [CH2][SiH3]	4.396
C-Si	[CH2]C=CC=O + [SiH3]	3.054
C-H	O=[C]C=CC[SiH3] + [H]	3.910
C-H	O=C[C]=CC[SiH3] + [H]	4.822
C-H	O=CC=[C]C[SiH3] + [H]	4.680
C-H	O=CC=C[CH][SiH3] + [H]	3.685
Si-H	O=CC=CC[SiH2] + [H]	3.993

## OC=CC[SiH3]

bond	radicals formed	enthalpy of homolysis (eV)
C-O	[OH] + [CH]=CC[SiH3]	4.733
C-C	[CH]=CO + [CH2][SiH3]	4.328
C-Si	[CH2]C=CO + [SiH3]	3.051
O-H	[O]C=CC[SiH3] + [H]	3.455
C-H	O[C]=CC[SiH3] + [H]	4.749
C-H	OC=[C]C[SiH3] + [H]	4.715
C-H	OC=C[CH][SiH3] + [H]	3.664
Si-H	OC=CC[SiH2] + [H]	3.988

## [SiH3]C=CC[SiH3]

bond	radicals formed	enthalpy of homolysis (eV)
C-Si	[SiH3] + [CH]=CC[SiH3]	4.254
C-C	[CH]=C[SiH3] + [CH2][SiH3]	4.201
C-Si	[CH2]C=C[SiH3] + [SiH3]	3.128
Si-H	[SiH2]C=CC[SiH3] + [H]	3.912
C-H	[SiH3][C]=CC[SiH3] + [H]	4.498
C-H	[SiH3]C=[C]C[SiH3] + [H]	4.558
C-H	[SiH3][CH]C=C[SiH3] + [H]	3.736
Si-H	[SiH2]CC=C[SiH3] + [H]	3.993

## [SiH3]CC=CBr

bond	radicals formed	enthalpy of homolysis (eV)
C-Si	[SiH3] + [CH2]C=CBr	3.124
C-C	[CH2][SiH3] + [CH]=CBr	4.310
C-Br	[CH]=CC[SiH3] + [Br]	3.550
Si-H	[SiH2]CC=CBr + [H]	3.995
C-H	[SiH3][CH]C=CBr + [H]	3.719
C-H	[SiH3]C[C]=CBr + [H]	4.610
C-H	[SiH3]CC=[C]Br + [H]	4.749

## [SiH3]CC=CC1CCC1

bond	radicals formed	enthalpy of homolysis (eV)
C-Si	[SiH3] + [CH2]C=CC1CCC1	3.113
C-C	[CH2][SiH3] + [CH]=CC1CCC1	4.304
C-C	[CH]=CC[SiH3] + [CH]1CCC1	4.444
Si-H	[SiH2]CC=CC1CCC1 + [H]	3.993
C-H	[SiH3][CH]C=CC1CCC1 + [H]	3.692
C-H	[SiH3]C[C]=CC1CCC1 + [H]	4.695
C-H	[SiH3]CC=[C]C1CCC1 + [H]	4.686
C-H	[SiH3]CC=C[C]1CCC1 + [H]	3.652
C-H	[SiH3]CC=CC1[CH]CC1 + [H]	4.363
C-H	[SiH3]CC=CC1C[CH]C1 + [H]	4.351